Calculated reaction thermochemistry (isolated molecules, 298.15 K, ±0.019 to 0.05 eV)

reaction,reaction enthalpy (eV)
C[Si](C)(C)C(NC1CCOC1)c1ncc(Cl)nc1C(N)=O + C = Cc1nc(Cl)cnc1C(NC1CCOC1)[Si](C)(C)C + NC=O,0.393
C[Si](C)(C)C(NC1CCOC1)c1ncc(Cl)nc1C(N)=O + C = C[Si](C)(C)CNC1CCOC1 + Cc1ncc(Cl)nc1C(N)=O,0.361
C[Si](C)(C)C(NC1CCOC1)c1ncc(Cl)nc1C(N)=O + O = C[Si](C)(C)C(NC1CCOC1)c1ncc(Cl)nc1C(=O)O + N,0.231
C[Si](C)(C)C(NC1CCOC1)c1ncc(Cl)nc1C(N)=O + ClCl = C[Si](C)(C)C(NC1CCOC1)c1nc(Cl)c(Cl)nc1C(N)=O + Cl,-1.248
NNc1nccnc1Br + ClCl = NNc1nc(Cl)cnc1Br + Cl,-1.286
NNc1nccnc1Br + O[N+](=O)[O-] = NNc1ncc([N+](=O)[O-])nc1Br + O,-1.176
NNc1nccnc1Br + ClCl = NNc1ncc(Cl)nc1Br + Cl,-1.230
NNc1nccnc1Br + O[N+](=O)[O-] = NNc1nc([N+](=O)[O-])cnc1Br + O,-1.161
COC(=O)c1ccc(S(N)(=O)=O)nc1 + ClCl = COC(=O)c1cnc(S(N)(=O)=O)cc1Cl + Cl,-1.026
COC(=O)c1ccc(S(N)(=O)=O)nc1 + ClCl = NS(=O)(=O)c1ccc(C(=O)OCCl)cn1 + Cl,-1.187
COC(=O)c1ccc(S(N)(=O)=O)nc1 + C = COC=O + Cc1ccc(S(N)(=O)=O)nc1,0.291
COC(=O)c1ccc(S(N)(=O)=O)nc1 + O[N+](=O)[O-] = COC(=O)c1ccc(S(N)(=O)=O)nc1[N+](=O)[O-] + O,-0.945
O=[N+]([O-])c1ccc(-c2cccnc2B(O)O)cc1 + O[N+](=O)[O-] = O=[N+]([O-])c1ccc(-c2cccnc2B(O)O)c([N+](=O)[O-])c1 + O,-1.114
O=[N+]([O-])c1ccc(-c2cccnc2B(O)O)cc1 + 3 [H][H] = Nc1ccc(-c2cccnc2B(O)O)cc1 + 2 O,-4.746
O=[N+]([O-])c1ccc(-c2cccnc2B(O)O)cc1 + ClCl = O=[N+]([O-])c1ccc(-c2cccnc2B(O)O)c(Cl)c1 + Cl,-1.220
O=[N+]([O-])c1ccc(-c2cccnc2B(O)O)cc1 + ClCl = O=[N+]([O-])c1ccc(-c2c(Cl)ccnc2B(O)O)cc1 + Cl,-1.225
OC1CC(F)O1 = O=C1CC(F)O1 + [H][H],0.174
OC1CC(F)O1 = FC1C=CO1 + O,1.205
OC1CC(F)O1 + ClCl = OC1CC(F)(Cl)O1 + Cl,-1.364
OC1CC(F)O1 + ClCl = OC1(Cl)CC(F)O1 + Cl,-1.427
CC(=O)C(=O)Cc1ccc(F)cc1 + C = CC(=O)Cc1ccc(F)cc1 + CC=O,0.214
CC(=O)C(=O)Cc1ccc(F)cc1 + CN = CN=C(Cc1ccc(F)cc1)C(C)=O + O,-0.193
CC(=O)C(=O)Cc1ccc(F)cc1 + O = CC(O)(O)C(=O)Cc1ccc(F)cc1,-0.325
CC(=O)C(=O)Cc1ccc(F)cc1 + O[N+](=O)[O-] = CC(=O)C(=O)Cc1ccc(F)c([N+](=O)[O-])c1 + O,-0.990